Distorted molecules: calculated positions (Å), displacements from the relaxed shape (Å), forces (kcal/mol/Å, ±0.2) and work on the way back, half of force times distance (kcal/mol); atoms in the order of the SMILES, hydrogens last

## COCCC(C)(O)O

atom x y z dx dy dz Fx Fy Fz work
C1 1.282 2.518 1.083 0.042 0.010 -0.002 -120.3 -15.8 17.7 2.6
O2 0.690 1.585 0.168 -0.019 0.011 -0.002 2.7 0.4 -9.0 0.0
C3 -0.591 1.073 0.554 -0.047 0.006 -0.055 65.5 -55.5 72.8 3.7
C4 -1.050 -0.024 -0.371 -0.035 -0.030 -0.010 87.9 69.2 -69.3 2.2
C5 -0.080 -1.182 -0.476 0.006 0.018 -0.024 -29.6 -54.9 10.8 0.7
C6 -0.733 -2.326 -1.343 -0.072 -0.035 -0.012 103.2 9.7 5.6 3.9
O7 1.156 -0.884 -1.050 -0.005 -0.020 -0.050 -4.2 40.4 32.5 1.2
O8 0.032 -1.689 0.902 -0.041 -0.022 0.022 17.5 3.4 -23.6 0.7
H9 2.140 2.830 0.697 -0.044 -0.029 0.015 83.5 25.7 -36.6 2.5
H10 1.380 2.069 2.044 -0.028 0.022 -0.018 8.1 -10.4 18.2 0.4
H11 0.594 3.392 1.215 0.032 0.034 0.008 11.6 -11.9 -3.9 0.0
H12 -1.266 1.837 0.664 0.004 -0.049 0.010 -41.0 45.8 -2.0 1.2
H13 -0.447 0.621 1.648 -0.011 -0.020 0.038 -9.2 16.8 -47.3 1.0
H14 -1.082 0.484 -1.427 0.037 0.052 -0.068 -7.3 -26.7 38.8 2.1
H15 -1.962 -0.308 -0.052 0.036 0.031 -0.016 -72.3 -28.0 17.8 1.9
H16 -1.608 -2.696 -0.921 -0.014 -0.036 -0.011 -32.3 -13.7 15.3 -0.4
H17 0.107 -3.135 -1.426 0.057 -0.023 -0.027 -39.6 27.3 2.7 1.5
H18 -0.849 -1.891 -2.310 -0.009 0.020 0.026 -9.6 -0.8 -18.6 0.2
H19 1.390 0.001 -0.620 -0.016 0.007 0.007 -3.3 -32.3 -20.4 0.2
H20 0.712 -2.388 0.882 -0.059 -0.062 0.030 -11.2 11.5 -1.6 0.1

Sum of the work: 25.7 kcal/mol. Energy above the relaxed shape: 25.6 kcal/mol

## CC(=O)N/C=C(\c1ccc(F)cc1)C1CC1

atom x y z dx dy dz Fx Fy Fz work
C1 0.772 -1.079 -4.031 0.028 0.042 0.026 -188.7 -97.7 -50.4 5.3
C2 -0.454 -0.749 -3.092 -0.023 0.040 0.079 -47.1 -58.5 -153.1 6.7
O3 -1.635 -0.977 -3.566 -0.054 -0.068 -0.023 87.0 27.3 57.0 3.9
N4 -0.079 -0.334 -1.925 0.027 0.029 -0.017 -68.3 20.4 43.9 1.0
C5 -0.998 0.083 -1.004 0.076 0.088 -0.030 -105.7 -9.9 58.7 5.3
C6 -0.856 0.386 0.346 -0.044 0.015 0.059 74.2 -20.1 -98.9 4.7
C7 0.567 0.376 0.791 -0.002 -0.026 -0.039 43.6 6.6 51.9 1.1
C8 1.403 -0.846 0.805 0.021 -0.113 0.005 -85.9 82.7 -28.7 5.6
C9 2.645 -0.734 1.248 -0.026 -0.021 -0.076 59.8 74.8 61.9 3.9
C10 3.105 0.502 1.875 -0.029 0.041 -0.010 2.3 -62.6 -26.0 1.2
F11 4.354 0.525 2.382 -0.023 0.033 -0.013 -7.9 -0.7 -3.7 -0.1
C12 2.331 1.630 1.933 -0.029 0.025 -0.012 131.9 31.1 59.1 1.9
C13 1.147 1.585 1.437 0.072 0.019 0.021 -191.9 -16.7 -86.7 8.0
C14 -1.888 0.804 1.224 0.015 0.021 0.014 -66.2 -65.4 18.3 1.1
C15 -3.343 0.232 1.081 -0.055 0.012 -0.009 110.8 -68.4 -20.8 3.4
C16 -2.421 -0.318 2.200 -0.012 -0.123 -0.038 -69.8 188.9 35.3 11.9
H17 1.630 -0.854 -3.733 -0.069 -0.036 -0.101 166.3 46.5 70.7 10.1
H18 0.727 -2.231 -4.206 -0.027 -0.035 0.020 2.4 44.0 9.8 0.7
H19 0.649 -0.678 -5.017 0.048 -0.044 0.000 -11.2 9.7 -8.3 0.5
H20 0.835 -0.263 -1.718 -0.029 0.005 -0.057 84.1 6.7 14.9 1.6
H21 -2.093 -0.098 -1.361 -0.016 -0.062 0.007 51.3 16.7 6.3 0.9
H22 1.061 -1.738 0.355 0.066 -0.086 -0.023 -11.7 -18.5 -5.3 -0.5
H23 3.257 -1.564 1.302 -0.046 0.025 -0.010 32.3 -33.0 0.2 1.2
H24 2.797 2.541 2.383 0.036 0.040 -0.012 -14.6 -20.3 -9.2 0.6
H25 0.428 2.497 1.428 -0.034 0.042 -0.026 34.5 -36.4 2.9 1.4
H26 -1.829 1.788 1.569 0.018 -0.022 0.018 0.8 27.4 19.7 0.1
H27 -3.423 -0.506 0.253 0.050 0.006 -0.066 -10.6 22.9 14.0 0.7
H28 -4.056 0.922 1.269 0.059 0.041 -0.028 -54.7 34.9 15.0 1.1
H29 -2.664 0.184 3.231 -0.024 0.009 0.006 13.0 -36.8 -42.6 0.4
H30 -2.017 -1.212 2.172 -0.023 -0.021 -0.032 40.0 -95.5 -6.0 -0.6

Sum of the work: 83.2 kcal/mol. Energy above the relaxed shape: 81.1 kcal/mol